**Enthalpies of isomers (calculated, isolated molecules, 298.15 K)**

**C12H11N3O (±3 kJ/mol)**

isomer: ΔH relative to the lowest isomer listed (kJ/mol)
CC(=O)Nc1ccnc(-c2ccccc2)n1: 0.0
Nc1cc(C=O)cc(Cc2ccncn2)c1: 94.6
CNc1cccc(C(=O)c2cncnc2)c1: 128.7
COc1cnc(/C=N/c2ccccc2)cn1: 173.5
N#Cc1ccc(C[C@@](N)(C#N)[C@H]2CO2)cc1: 246.3

**C15H14N4O2 (±1.3 kJ/mol)**

N#C[C@@H]1C[C@H]([N+](=O)[O-])[C@H]1CCc1nccc2cnccc12: 0.0
N#C[C@@H]1C[C@@H]([N+](=O)[O-])[C@@H]1CCc1nccc2cnccc12: 1.8
N#C[C@@H]1C[C@@H]([N+](=O)[O-])[C@H]1CCc1nccc2cnccc12: 4.9
N#C[C@@H]1C[C@H]([N+](=O)[O-])[C@@H]1CCc1nccc2cnccc12: 12.4

**C5H10O2 (±0.7 kJ/mol)**

CCC/C(O)=C/O: 0.0
CCC/C(O)=C\O: 19.2

**C20H26NOPS (±1.4 kJ/mol)**

CP(C)c1nc2ccccc2cc1OC[C@@H]1CS[C@H]2CCC[C@@H]2C1: 0.0
CP(C)c1nc2ccccc2cc1OC[C@@H]1CS[C@@H]2CCC[C@@H]2C1: 1.4
CP(C)c1nc2ccccc2cc1OC[C@@H]1CS[C@@H]2CCC[C@H]2C1: 2.7
CP(C)c1nc2ccccc2cc1OC[C@@H]1CS[C@H]2CCC[C@H]2C1: 7.4